**Calculated bond lengths and angles (gas phase, atoms numbered as in the SMILES, hydrogens last)**

CC(F)(F)[C@]12CC[C@H](C(N)=O)C[C@H]1CCSC2

bond,length (Å)
C1-C2,1.504
C2-F3,1.376
C2-F4,1.377
C2-C5,1.540
C5-C6,1.539
C6-C7,1.527
C7-C8,1.539
C8-C9,1.518
C9-N10,1.358
C9=O11,1.219
C8-C12,1.538
C12-C13,1.529
C13-C14,1.531
C14-C15,1.527
C15-S16,1.822
S16-C17,1.803
C13-C5,1.560
C17-C5,1.544
C1-H18,1.087
C1-H19,1.086
C1-H20,1.088
C6-H21,1.092
C6-H22,1.093
C7-H23,1.086
C7-H24,1.090
C8-H25,1.092
N10-H26,1.003
N10-H27,1.001
C12-H28,1.094
C12-H29,1.090
C13-H30,1.092
C14-H31,1.088
C14-H32,1.093
C15-H33,1.089
C15-H34,1.088
C17-H35,1.087
C17-H36,1.089

angle,value (degrees)
C1-C2-F3,107.4
C1-C2-F4,107.7
C1-C2-C5,119.8
F3-C2-F4,104.8
F3-C2-C5,108.1
F4-C2-C5,108.0
C2-C5-C6,110.7
C2-C5-C13,109.7
C2-C5-C17,105.7
C6-C5-C13,110.9
C6-C5-C17,108.4
C13-C5-C17,111.3
C5-C6-C7,115.1
C6-C7-C8,112.8

CC(F)(F)[C@]12CC[C@@H](C(N)=O)C[C@H]1CCSC2

bond,length (Å)
C1-C2,1.507
C2-F3,1.378
C2-F4,1.364
C2-C5,1.548
C5-C6,1.549
C6-C7,1.521
C7-C8,1.524
C8-C9,1.516
C9-N10,1.359
C9=O11,1.217
C8-C12,1.523
C12-C13,1.534
C13-C14,1.540
C14-C15,1.523
C15-S16,1.807
S16-C17,1.805
C13-C5,1.555
C17-C5,1.536
C1-H18,1.086
C1-H19,1.087
C1-H20,1.086
C6-H21,1.090
C6-H22,1.092
C7-H23,1.092
C7-H24,1.091
C8-H25,1.095
N10-H26,1.000
N10-H27,1.004
C12-H28,1.093
C12-H29,1.091
C13-H30,1.094
C14-H31,1.085
C14-H32,1.094
C15-H33,1.090
C15-H34,1.089
C17-H35,1.090
C17-H36,1.090

angle,value (degrees)
C1-C2-F3,108.0
C1-C2-F4,107.1
C1-C2-C5,117.2
F3-C2-F4,104.0
F3-C2-C5,108.0
F4-C2-C5,111.7
C2-C5-C6,105.9
C2-C5-C13,110.5
C2-C5-C17,111.7
C6-C5-C13,110.1
C6-C5-C17,107.6
C13-C5-C17,111.0
C5-C6-C7,114.9
C6-C7-C8,110.3